# Computed electron affinities of radicals (gas phase, 298.15 K, from a machine-learned potential, ±0.6 kcal/mol)

radical	anion	electron affinity (kcal/mol)
[NH]CCC#CCS	[NH-]CCC#CCS	23.9
[CH2]C(=O)Nc1ccc(OP(=O)(OC)OC)o1	[CH2-]C(=O)Nc1ccc(OP(=O)(OC)OC)o1	49.0
NCCC#CC[S]	NCCC#CC[S-]	54.8
COP(=O)(OC)Oc1ccc([N]C(C)=O)o1	COP(=O)(OC)Oc1ccc([N-]C(C)=O)o1	57.4
[CH2]S(=O)(=O)C1(C(F)(F)F)CC(C(F)(F)F)c2ccnc(Cl)c2C1F	[CH2-]S(=O)(=O)C1(C(F)(F)F)CC(C(F)(F)F)c2ccnc(Cl)c2C1F	75.9